## Tautomeric equilibria, computed (isolated molecules, 298.15 K, ±2 kJ/mol)

tautomer A,tautomer B,ΔH (A to B) (kJ/mol),ΔG (A to B) (kJ/mol)
C#CCOC(O)=COC(C)=O,C#CCOC(=O)COC(C)=O,-112,-110
C#CCOC(O)=COC(=C)O,C#CCOC(=O)COC(C)=O,-216,-217
C#CCOC(=O)COC(=C)O,C#CCOC(=O)COC(C)=O,-114,-118